A distorted molecule, calculated positions (Å) and forces (eV/Å, ±0.009). Atoms in the order of the SMILES, hydrogens last

COC(=O)[C@@H](CN)CC1CC1:

Energy above the relaxed shape: 10.67 eV

Positions:
C1 -3.35 -0.91 1.49
O2 -2.12 -0.77 1.15
C3 -1.43 -1.07 0.22
O4 -2.03 -1.44 -0.82
C5 0.08 -0.72 0.00
C6 0.61 -1.29 -1.38
N7 0.07 -1.07 -2.49
C8 0.22 1.08 0.07
C9 1.71 1.15 -0.26
C10 2.20 2.53 0.86
C11 2.54 1.11 1.04
H12 -3.93 -0.33 0.90
H13 -3.72 -0.57 2.40
H14 -3.74 -2.20 1.20
H15 0.46 -1.08 0.80
H16 1.81 -1.30 -1.33
H17 0.39 -2.57 -1.29
H18 0.68 -1.17 -3.24
H19 -0.84 -1.09 -2.47
H20 -0.24 1.30 1.10
H21 -0.31 1.34 -0.72
H22 2.06 1.02 -1.18
H23 1.38 2.93 1.25
H24 2.82 3.30 0.07
H25 3.44 0.96 1.13
H26 1.93 0.64 2.21

Forces:
C1 -4.97 -6.36 -1.68
O2 3.22 3.57 9.03
C3 2.46 -1.30 -11.07
O4 0.35 -0.68 0.47
C5 -5.02 4.21 -4.97
C6 5.29 -7.20 10.29
N7 1.56 4.86 -6.79
C8 2.26 -6.04 2.84
C9 -1.62 3.07 8.35
C10 4.41 -0.03 -6.58
C11 -10.24 0.77 2.31
H12 -2.11 1.47 -2.83
H13 0.88 -0.11 2.56
H14 0.96 3.93 1.16
H15 4.14 -2.36 5.30
H16 -2.64 0.54 -0.33
H17 1.05 2.18 1.47
H18 -0.33 -0.05 -1.46
H19 -5.32 -0.40 -0.98
H20 1.32 0.21 -1.72
H21 -2.76 1.63 -3.15
H22 1.31 -0.10 -3.03
H23 -3.32 1.64 1.55
H24 -1.32 -2.37 2.88
H25 8.69 -2.16 0.23
H26 1.75 1.11 -3.84